## Reaction thermochemistry (calculated, isolated molecules, 298.15 K, ±1.7 to 5 kJ/mol)

reaction	ΔH (kJ/mol)
OC(S)CBr → SC=CBr + water (O)	44.8
OC(S)CBr + methane (C) → bromomethane (CBr) + CC(O)S	11.1
N#CCCS(=O)(=O)O + chlorine (ClCl) → N#CCC(Cl)S(=O)(=O)O + hydrogen chloride (Cl)	-94.6
N#CCCS(=O)(=O)O + methane (C) → CCC#N + CS(=O)(=O)O	4.7
O=C(NC1CCCCCN1)NC12CCSC1Nc1[nH]ccc12 + water (O) → NC12CCSC1Nc1[nH]ccc12 + O=C(O)NC1CCCCCN1	10.8
O=C(NC1CCCCCN1)NC12CCSC1Nc1[nH]ccc12 + chlorine (ClCl) → O=C(NC1CCCCCN1)NC12CCSC1Nc1[nH]cc(Cl)c12 + hydrogen chloride (Cl)	-114.9
Cc1ccc(C=COCCCO)cc1 → C=CCOC=Cc1ccc(C)cc1 + water (O)	44.2
Cc1ccc(C=COCCCO)cc1 + hydrogen bromide (Br) → Cc1ccc(C(Br)COCCCO)cc1	-51.7